**Calculated tautomeric equilibria (gas phase, 298.15 K, ±0.016 eV)**

tautomer A: tautomer B; ΔH (A to B) (eV); ΔG (A to B) (eV)
- NC(S)=CCF: NC(=S)CCF; -0.651; -0.638
- N=C(S)CCF: NC(=S)CCF; -0.409; -0.375
- O=[N+]([O-])COC=C(O)O: O=C(O)COC[N+](=O)[O-]; -0.940; -0.956
- O=C(O)COC=[N+]([O-])O: O=C(O)COC[N+](=O)[O-]; -0.614; -0.604
- [O-][N+](O)=COC=C(O)O: O=C(O)COC[N+](=O)[O-]; -1.538; -1.548
- CC(O)=C1C=CC1: CC(=O)C1C=CC1; -0.373; -0.395
- C=C(O)C1C=CC1: CC(=O)C1C=CC1; -0.474; -0.517
- C=C(O)C1=CCC1: CC(=O)C1C=CC1; -0.286; -0.316
- CC(=O)C1=CCC1: CC(=O)C1C=CC1; 0.161; 0.173
- C#CC(C)(C)CC(=N)O: C#CC(C)(C)CC(N)=O; -0.536; -0.541
- C#CC(C)(C)C=C(N)O: C#CC(C)(C)CC(N)=O; -1.006; -1.004
- CS(=O)C(=CO)CCO: CS(=O)C(C=O)CCO; -0.163; -0.145
- OB(O)C=CC=C(O)O: O=C(O)CC=CB(O)O; -0.875; -0.816
- COC1=NC(S)=CC1: COc1ccc(S)[nH]1; 0.004; 0.018
- COC1=CCC(=S)N1: COc1ccc(S)[nH]1; 0.110; 0.082
- COC1=CCC(S)=N1: COc1ccc(S)[nH]1; -0.175; -0.201
- COC1=NC(=S)CC1: COc1ccc(S)[nH]1; 0.318; 0.305
- CNC(O)=NCC(C)C: CNC(=O)NCC(C)C; -0.724; -0.730
- CN=C(O)NCC(C)C: CNC(=O)NCC(C)C; -0.740; -0.743